**Reaction enthalpies from bond strengths, computed (isolated molecules, 298.15 K, bond dissociation enthalpies in kcal/mol, ±0.4 kcal/mol)**

O=NOCC1CC1 + hydrogen, [H][H] → O=NO + methylcyclopropane, CC1CC1; broken O-C in O=NOCC1CC1 57.9, H-H in hydrogen, [H][H] 104.1; formed O-H in O=NO 78.9, C-H in methylcyclopropane, CC1CC1 98.5; ΔH 162.0 - 177.4 = -15.4 kcal/mol

O=NOCC1CO1 + methane, C → methyl nitrite, CON=O + methyloxirane, CC1CO1; broken O-C in O=NOCC1CO1 56.3, C-H in methane, C 104.7; formed O-C in methyl nitrite, CON=O 57.7, C-H in methyloxirane, CC1CO1 99.7; ΔH 161.0 - 157.4 = 3.6 kcal/mol

O=NOCCCO + hydrogen fluoride, F → O=NOCF + ethanol, CCO; broken C-C in O=NOCCCO 88.7, F-H in hydrogen fluoride, F 136.3; formed C-F in O=NOCF 114.5, C-H in ethanol, CCO 101.9; ΔH 225.0 - 216.4 = 8.6 kcal/mol

O=NOCCF + ammonia, N → NCON=O + fluoromethane, CF; broken C-C in O=NOCCF 89.0, N-H in ammonia, N 107.2; formed C-N in NCON=O 89.6, C-H in fluoromethane, CF 101.0; ΔH 196.2 - 190.6 = 5.6 kcal/mol